## Enthalpies of isomers (computed, isolated molecules, 298.15 K, from a machine-learned potential, ±0.008 eV)

### C9H19NO

| isomer | enthalpy above the lowest of these (eV) |
| --- | --- |
| CO[C@H]1CCC[C@@H](C(C)C)N1 | 0.113 |
| CO[C@H]1CCC[C@H](C(C)C)N1 | 0.000 |

### C6H14OSi

| isomer | enthalpy above the lowest of these (eV) |
| --- | --- |
| CO[C@H]1CC[C@@H]([SiH3])C1 | 0.009 |
| CO[C@H]1CC[C@H]([SiH3])C1 | 0.000 |